A relaxed molecule, computed positions (nm). Atoms in the order of the SMILES, hydrogens last

| atom | x (nm) | y (nm) | z (nm) |
| --- | --- | --- | --- |
| F1 | -0.2910 | 0.2275 | 0.0036 |
| C2 | -0.2103 | 0.2358 | -0.1022 |
| F3 | -0.1674 | 0.3604 | -0.1120 |
| F4 | -0.2849 | 0.2086 | -0.2098 |
| O5 | -0.1031 | 0.1555 | -0.0933 |
| C6 | -0.1297 | 0.0144 | -0.0847 |
| O7 | -0.1571 | -0.0263 | 0.0440 |
| C8 | -0.0476 | -0.0105 | 0.1349 |
| C9 | 0.0743 | -0.0862 | 0.0937 |
| C10 | 0.1930 | -0.0347 | 0.0492 |
| C11 | 0.2874 | -0.1351 | 0.0143 |
| C12 | 0.2378 | -0.2610 | 0.0325 |
| S13 | 0.0773 | -0.2581 | 0.0920 |
| H14 | -0.2162 | -0.0108 | -0.1454 |
| H15 | -0.0389 | -0.0307 | -0.1240 |
| H16 | -0.0863 | -0.0454 | 0.2302 |
| H17 | -0.0220 | 0.0951 | 0.1441 |
| H18 | 0.2112 | 0.0715 | 0.0415 |
| H19 | 0.3867 | -0.1150 | -0.0225 |
| H20 | 0.2869 | -0.3551 | 0.0141 |

Bonds of each atom but hydrogen, with their lengths:
F1: C2 0.1333
C2: F1 0.1333, F3 0.1321, F4 0.1337, O5 0.1342
F3: C2 0.1321
F4: C2 0.1337
O5: C2 0.1342, C6 0.1438
C6: O5 0.1438, O7 0.1377, H14 0.1086, H15 0.1087
O7: C6 0.1377, C8 0.1432
C8: O7 0.1432, C9 0.1493, H16 0.1086, H17 0.1090
C9: C8 0.1493, C10 0.1368, S13 0.1719
C10: C9 0.1368, C11 0.1422, H18 0.1080
C11: C10 0.1422, C12 0.1365, H19 0.1078
C12: C11 0.1365, S13 0.1712, H20 0.1077
S13: C9 0.1719, C12 0.1712

Aromatic bonds: C9:C10, C9:S13, C10:C11, C11:C12, C12:S13

SMILES: FC(F)(F)OCOCc1cccs1